**Computed enthalpies of isomers (gas phase, 298.15 K)**

C9H11NO2 (±0.2 kcal/mol):

| isomer | relative enthalpy (kcal/mol) |
| --- | --- |
| CC(=O)[C@@H]1CCC(=O)[C@@H](C#N)C1 | 0.0 |
| CC(=O)[C@@H]1CCC(=O)[C@H](C#N)C1 | 1.7 |

C12H18FN3O3S (±0.3 kcal/mol):

| isomer | relative enthalpy (kcal/mol) |
| --- | --- |
| N#C[C@@]1(F)C[C@@H]2[C@@H](C[C@@H]2N)C[C@@H]1S(=O)(=O)NC1COC1 | 0.0 |
| N#C[C@@]1(F)C[C@@H]2[C@@H](C[C@H]1S(=O)(=O)NC1COC1)C[C@@H]2N | 6.2 |
| N#C[C@@]1(F)C[C@@H]2[C@H](C[C@H]2N)C[C@@H]1S(=O)(=O)NC1COC1 | 5.6 |
| N#C[C@@]1(F)C[C@@H]2[C@@H](C[C@H]2N)C[C@H]1S(=O)(=O)NC1COC1 | 0.0 |

C7H12S (±0.18 kcal/mol):

| isomer | relative enthalpy (kcal/mol) |
| --- | --- |
| C1CS[C@@H]2CC[C@@H]2C1 | 0.0 |
| C1CS[C@@H]2CC[C@H]2C1 | 4.1 |

C7H15NO2S (±0.5 kcal/mol):

| isomer | relative enthalpy (kcal/mol) |
| --- | --- |
| CN(/C=C/CCO)C[S@@](C)=O | 15.5 |
| CC/C=C/N(C)CS(C)(=O)=O | 0.0 |
| COC/C=C/N(C)C[S@@](C)=O | 27.2 |

C12H16O3S (±0.7 kcal/mol):

| isomer | relative enthalpy (kcal/mol) |
| --- | --- |
| CS(=O)(=O)C[C@@H](CC=O)Cc1ccccc1 | 17.6 |
| CC(=O)CCC(=O)O[C@@H](C)Cc1cccs1 | 0.0 |

C3H6O2 (±0.15 kcal/mol):

| isomer | relative enthalpy (kcal/mol) |
| --- | --- |
| O/C=C\CO | 0.0 |
| O/C=C/CO | 1.9 |